Calculated geometry and vibrations (isolated molecules, Å, at the energy minimum)

O=S(=O)(c1ccnnc1)c1ccnc(S(=O)(=O)c2conn2)c1, C11H7N5O5S2

Frequencies (harmonic, cm-1): 12, 14, 32, 43, 46, 51, 104, 132, 151, 163, 173, 214, 230, 254, 289, 304, 319, 337, 350, 367, 369, 420, 429, 467, 486, 524, 527, 567, 588, 617, 634, 650, 667, 698, 715, 747, 758, 764, 823, 869, 878, 897, 933, 955, 962, 1000, 1002, 1002, 1005, 1011, 1064, 1102, 1111, 1114, 1140, 1146, 1152, 1164, 1196, 1217, 1241, 1267, 1302, 1305, 1322, 1371, 1399, 1402, 1411, 1457, 1471, 1486, 1565, 1590, 1601, 1606, 1618, 3196, 3202, 3204, 3215, 3219, 3221, 3295
Zero-point energy: 120.0 kcal/mol
Entropy at 298.15 K (vibrations below 60 cm^-1 counted as 60): 603.1 J/(mol K)
Rotational constants (GHz): 0.387, 0.138, 0.122

30
C11H7N5O5S2
N -1.980 -1.297 0.835
N 1.233 -2.491 2.355
O -1.652 2.753 -2.340
C -2.202 0.863 -0.180
N 1.511 4.223 0.153
C -2.580 -0.112 0.744
C -0.983 -1.538 -0.011
N 1.340 -2.753 3.569
H 4.057 2.505 -0.910
C 0.742 2.552 -1.374
C 2.032 2.109 -1.556
C 3.015 2.782 -0.832
H 0.306 -0.926 -1.623
C 0.525 3.626 -0.512
H -2.718 1.811 -0.239
H 2.266 1.297 -2.230
O 0.932 -3.129 -0.695
C 0.215 -3.227 1.793
S -0.609 1.784 -2.214
O 0.328 -3.748 3.901
H -3.393 0.069 1.433
C -0.508 -0.656 -0.967
S -0.242 -3.155 0.115
N 2.762 3.793 -0.004
C -1.150 0.575 -1.033
O -0.073 1.080 -3.335
C -0.325 -3.984 2.780
H -0.465 4.031 -0.357
H -1.133 -4.691 2.786
O -1.253 -4.147 -0.052

O=S(=O)(c1ccnnn1)[C@@H]1CCC[C@H](SCc2ccc[nH]2)C1, C14H18N4O2S2

Frequencies (harmonic, cm-1): 11, 26, 32, 45, 62, 65, 92, 107, 120, 143, 164, 193, 232, 244, 257, 280, 295, 307, 323, 329, 352, 361, 390, 441, 476, 485, 499, 515, 564, 620, 627, 639, 677, 707, 728, 734, 757, 775, 788, 803, 816, 860, 871, 874, 880, 886, 896, 900, 935, 949, 956, 977, 997, 1006, 1015, 1048, 1059, 1092, 1096, 1107, 1116, 1135, 1135, 1137, 1152, 1165, 1174, 1202, 1207, 1244, 1253, 1269, 1285, 1300, 1303, 1305, 1306, 1333, 1353, 1370, 1378, 1384, 1386, 1392, 1416, 1443, 1466, 1482, 1484, 1494, 1496, 1510, 1510, 1572, 1587, 1615, 3024, 3030, 3035, 3042, 3047, 3054, 3067, 3087, 3091, 3101, 3109, 3110, 3204, 3226, 3242, 3258, 3276, 3669
Zero-point energy: 199.4 kcal/mol
Entropy at 298.15 K (vibrations below 60 cm^-1 counted as 60): 620.3 J/(mol K)
Rotational constants (GHz): 0.312, 0.205, 0.152

40
C14H18N4O2S2
N -2.043 0.226 -1.810
C 1.612 2.936 -1.692
C 2.819 2.960 -1.040
H 3.282 2.609 0.999
H -0.449 2.583 -0.894
H -0.730 0.151 0.664
C 2.092 -1.683 1.445
H -4.494 -1.014 0.125
C -4.486 0.886 -0.942
H -5.465 1.235 -0.647
C 0.611 2.670 -0.717
C 1.240 2.551 0.501
C 1.289 -0.420 1.157
H -0.612 -1.233 1.758
C 0.542 -3.001 -0.053
H 2.541 -3.568 0.495
H 0.097 -1.226 -1.223
S -1.931 -2.175 -0.658
C -3.977 -0.331 -0.531
H 1.704 -2.158 2.351
C 0.699 2.214 1.841
H 3.816 3.126 -1.405
N -3.792 1.723 -1.722
H 0.091 -3.531 0.790
O -2.568 -2.644 0.540
O -1.970 -2.965 -1.850
C -2.721 -0.609 -1.030
S 1.461 0.717 2.555
H 0.486 -3.654 -0.923
H -0.381 2.096 1.777
H 3.134 -1.423 1.635
N 2.581 2.732 0.291
C -0.249 -1.718 -0.310
H 2.461 -2.206 -0.609
N -2.583 1.393 -2.133
H 0.903 2.993 2.577
C 1.992 -2.654 0.271
H 1.460 3.091 -2.745
C -0.172 -0.761 0.877
H 1.711 0.083 0.282

O=S(=O)(c1ccoc1)[C@H]1C[C@@H](C(F)F)C1, C9H10F2O3S

Frequencies (harmonic, cm-1): 30, 47, 56, 68, 80, 153, 171, 215, 221, 279, 317, 338, 368, 396, 445, 478, 523, 575, 617, 622, 629, 711, 755, 788, 816, 843, 870, 876, 888, 962, 976, 989, 1025, 1036, 1062, 1089, 1095, 1104, 1116, 1136, 1163, 1196, 1225, 1227, 1252, 1261, 1262, 1272, 1294, 1301, 1340, 1373, 1405, 1406, 1460, 1474, 1492, 1538, 1594, 3083, 3088, 3103, 3111, 3122, 3147, 3154, 3273, 3293, 3300
Zero-point energy: 117.2 kcal/mol
Entropy at 298.15 K (vibrations below 60 cm^-1 counted as 60): 494.5 J/(mol K)
Rotational constants (GHz): 1.130, 0.310, 0.281

25
C9H10F2O3S
C 2.156 1.137 -0.249
H 2.876 1.797 0.229
F 3.815 -0.501 -0.437
O -2.354 -2.650 1.640
C -2.991 -0.585 1.061
C -3.251 -1.646 1.859
H 1.218 -0.671 0.670
C 0.961 1.852 -0.922
H -3.542 0.336 0.994
S -1.019 -0.048 -0.927
H 0.842 1.657 -1.986
H 0.931 2.924 -0.757
C 1.190 0.416 0.721
H -4.007 -1.848 2.594
C -0.011 1.071 0.001
O -0.144 -0.950 -1.625
H 2.272 -0.485 -1.701
F 3.612 0.945 -2.069
H -0.684 1.671 0.609
H -0.734 -2.899 0.366
C 2.908 0.214 -1.161
C -1.844 -0.967 0.292
H 1.288 0.725 1.758
O -1.984 0.727 -1.646
C -1.505 -2.222 0.685

O=S(=O)(c1ccoc1)c1cnsn1, C6H4N2O3S2

Frequencies (harmonic, cm-1): 31, 45, 50, 141, 168, 182, 296, 325, 339, 357, 460, 537, 563, 604, 617, 664, 694, 717, 754, 815, 847, 853, 876, 887, 914, 958, 974, 1035, 1104, 1159, 1187, 1201, 1256, 1266, 1303, 1366, 1396, 1410, 1479, 1539, 1592, 3248, 3274, 3296, 3301
Zero-point energy: 65.9 kcal/mol
Entropy at 298.15 K (vibrations below 60 cm^-1 counted as 60): 440.6 J/(mol K)
Rotational constants (GHz): 1.134, 0.460, 0.403

17
C6H4N2O3S2
H -1.572 1.836 0.219
S 2.938 -0.234 -2.071
C -0.092 -0.354 2.173
C -0.613 -0.067 0.952
N 1.831 0.038 -3.228
C -1.085 1.286 1.004
O -1.799 -0.880 -1.185
C -0.812 1.704 2.260
N 1.962 -0.720 -0.872
C 0.649 -0.242 -2.705
C 0.735 -0.678 -1.360
H -0.981 2.625 2.784
O -0.208 0.714 2.982
S -0.655 -1.169 -0.378
H 0.364 -1.240 2.574
O -0.402 -2.479 0.128
H -0.260 -0.140 -3.276

O=S(=O)(c1ccoc1)c1nnco1, C6H4N2O4S

Frequencies (harmonic, cm-1): 29, 48, 64, 126, 161, 197, 308, 335, 339, 366, 450, 572, 616, 623, 651, 674, 717, 754, 850, 868, 876, 887, 958, 966, 973, 986, 1034, 1109, 1122, 1171, 1198, 1229, 1259, 1276, 1315, 1403, 1414, 1539, 1543, 1559, 1594, 3277, 3295, 3302, 3303
Zero-point energy: 67.7 kcal/mol
Entropy at 298.15 K (vibrations below 60 cm^-1 counted as 60): 434.2 J/(mol K)
Rotational constants (GHz): 1.362, 0.557, 0.471

17
C6H4N2O4S
H 2.856 -3.458 1.001
O -1.442 -1.654 -1.156
C -0.994 1.260 -1.542
N 2.800 -1.391 0.507
H -0.753 3.961 0.096
C 2.324 -2.563 0.737
O 0.976 -2.637 0.622
S -1.040 -0.968 0.028
H -0.784 1.734 1.705
C 0.673 -1.366 0.289
H -1.082 0.825 -2.520
C -0.839 1.800 0.634
N 1.691 -0.584 0.205
C -0.952 0.717 -0.297
O -0.919 2.597 -1.456
C -0.823 2.914 -0.129
O -1.691 -1.187 1.276

O=S(=O)(c1ccsn1)[C@@H]1C[C@@H]2NCC[C@@H]3C[C@@]32C1, C12H16N2O2S2

Frequencies (harmonic, cm-1): 45, 58, 68, 92, 110, 167, 169, 206, 226, 257, 275, 299, 318, 341, 368, 416, 445, 471, 488, 492, 510, 548, 566, 613, 664, 666, 678, 726, 750, 770, 801, 833, 837, 850, 873, 884, 917, 921, 923, 938, 957, 970, 996, 1015, 1035, 1058, 1072, 1080, 1095, 1110, 1130, 1142, 1154, 1169, 1188, 1199, 1203, 1236, 1255, 1261, 1278, 1287, 1317, 1323, 1335, 1344, 1361, 1375, 1379, 1387, 1416, 1429, 1439, 1475, 1491, 1497, 1502, 1504, 1509, 1512, 2880, 2945, 3041, 3056, 3068, 3074, 3084, 3095, 3109, 3127, 3133, 3157, 3226, 3241, 3258, 3530
Zero-point energy: 173.1 kcal/mol
Entropy at 298.15 K (vibrations below 60 cm^-1 counted as 60): 520.3 J/(mol K)
Rotational constants (GHz): 0.553, 0.298, 0.239

34
C12H16N2O2S2
H -1.726 -0.896 0.286
H 2.905 0.526 -0.550
H 0.687 -2.969 1.552
H 1.755 -0.786 1.723
N -0.716 -0.458 -2.789
C 0.081 0.229 0.925
C -2.180 1.512 -3.111
C 0.920 -1.019 1.036
O 2.287 -0.261 -3.181
H -1.724 0.884 -0.165
H -0.690 -2.670 3.388
H 0.707 -1.499 -1.046
C -1.025 0.445 1.908
C -0.098 0.704 -2.703
H -1.239 1.458 2.221
S 1.654 0.758 -2.402
C 1.838 0.340 -0.686
H -0.486 2.874 -2.850
C -0.879 1.872 -2.879
C -0.261 -1.786 2.919
O 2.017 2.137 -2.563
H 0.458 2.024 -0.260
C -1.284 -0.647 2.942
N 0.136 -2.121 1.549
S -2.301 -0.182 -3.086
H 2.354 -1.779 -0.462
H -1.284 -0.213 3.943
H 0.616 -1.487 3.511
H 1.656 1.715 0.988
H -3.029 2.149 -3.296
C 1.483 -1.133 -0.374
C -1.342 0.097 0.472
H -2.282 -1.055 2.773
C 0.993 1.235 0.268